Computed bond dissociation enthalpies of COC(=O)c1cccc(OCC(C)C)c1 (gas phase, 298.15 K, ±3 kJ/mol)

bond: radicals formed; bond dissociation enthalpy (kJ/mol)
C-O: COC(=O)c1cccc([O])c1 + [CH2]C(C)C; 291
C-O: methyl radical ([CH3]) + CC(C)COc1cccc(C([O])=O)c1; 366
C-C: [CH2]Oc1cccc(C(=O)OC)c1 + isopropyl radical (C[CH]C); 367
C-C: C[CH]COc1cccc(C(=O)OC)c1 + methyl radical ([CH3]); 376
C-H: COC(=O)c1cccc(O[CH]C(C)C)c1 + hydrogen atom ([H]); 406
C-H: COC(=O)c1cccc(OC[C](C)C)c1 + hydrogen atom ([H]); 411
C-H: [CH2]OC(=O)c1cccc(OCC(C)C)c1 + hydrogen atom ([H]); 415
C-O: methoxy radical (C[O]) + CC(C)COc1cccc([C]=O)c1; 420
C-H: [CH2]C(C)COc1cccc(C(=O)OC)c1 + hydrogen atom ([H]); 427
C-O: COC(=O)c1c[c]ccc1 + CC(C)C[O]; 429
C-C: CO[C]=O + CC(C)COc1c[c]ccc1; 452
C-H: COC(=O)c1c[c]cc(OCC(C)C)c1 + hydrogen atom ([H]); 472
C-H: COC(=O)c1cc[c]c(OCC(C)C)c1 + hydrogen atom ([H]); 474
C-H: COC(=O)c1[c]c(OCC(C)C)ccc1 + hydrogen atom ([H]); 476
C-H: COC(=O)c1[c]ccc(OCC(C)C)c1 + hydrogen atom ([H]); 480